## Geometry (calculated, isolated molecules, Å, at the energy minimum)

36
C15H14FN3O3
H 0.0216 -0.8393 -2.2627
H 0.2953 4.8186 0.9679
C 1.1384 0.5123 1.4616
C 1.1448 4.3069 1.4174
N 4.3936 -1.3532 1.2482
O 1.3219 1.1770 -2.0673
H 1.7177 -0.3797 3.3205
H 2.0671 -1.2548 -1.0948
H 2.0483 4.8033 1.0663
C 1.1298 1.8331 1.9165
O -1.1951 -1.0597 -0.6093
C -4.5825 -1.2828 -1.4482
C 1.8430 -1.8327 1.7207
C 1.1731 -1.1300 -0.4724
H 1.3801 2.0521 -2.4688
O 1.1590 -2.1443 0.5329
H 1.0855 4.4048 2.4986
H -3.5448 -0.5382 0.2666
F -4.7419 -2.2531 -3.6339
N 1.2143 2.6363 -0.3236
H 0.1714 -0.9590 2.6867
C 1.1802 -0.6485 2.4116
H -0.0521 -2.4850 -1.5719
C 1.1649 0.2641 0.1005
N -3.5020 -0.9732 -0.6343
C 3.2779 -1.5684 1.4631
H 1.7782 -2.7263 2.3384
C -2.6280 -1.8406 -2.4971
C -4.0463 -1.8132 -2.5813
C -2.3466 -1.3028 -1.2633
H -5.5979 -1.1037 -1.1535
C 1.1559 2.8694 1.0004
H 1.1174 2.0444 2.9768
C 1.2287 1.3872 -0.7350
H -1.9387 -2.2031 -3.2362
C -0.0322 -1.4177 -1.3410
SMILES: Cc1cc2c(c(O)n1)[C@H](COc1cc(F)c[nH]1)O[C@@H](C#N)C2

39
C16H19N3O
C -0.9860 1.6187 5.4290
H -1.4200 0.8827 6.1045
C 1.0721 -0.3122 2.3562
N 1.7952 0.4408 3.1829
H 1.7795 -2.2138 -5.0474
H -2.1077 -0.8468 1.4390
C -0.3992 -0.6368 -0.5521
C -0.7589 1.5900 -1.4006
C -1.1375 -1.3190 1.6030
C 0.2552 -1.0108 -1.7351
O -0.4980 -1.6327 0.3845
H -1.3793 0.9376 0.5447
H -2.3600 2.9682 -0.9968
H 2.0583 -0.0327 -4.0640
H -0.8002 3.4664 -0.3568
C -0.3067 -0.4448 2.5071
C -0.2513 0.9288 4.3231
H -0.3241 2.2683 5.9972
H -1.1209 3.5933 -2.0859
C 1.1272 1.0536 4.1596
H 1.2854 -2.7085 -0.9579
C 0.3752 -0.0753 -2.7543
N -0.9677 0.1752 3.4824
C -1.2897 2.9819 -1.2019
H -0.0291 1.9373 -3.3800
H -1.8028 2.2121 5.0222
C 0.7796 -2.4146 -1.8769
N 1.7198 -2.5013 -2.9854
C 1.1395 -1.9568 -4.2047
H -1.3099 -2.2774 2.0907
H 1.5923 -0.8134 1.5519
H 1.7060 1.6689 4.8361
H 0.5003 -0.0119 -4.8851
H -0.0780 -3.0946 -1.9991
C -0.1313 1.2174 -2.5766
H 0.1370 -2.3659 -4.4044
C 1.0493 -0.4498 -4.0497
C -0.8942 0.6455 -0.3759
H 1.9806 -3.4673 -3.1238
SMILES: Cc1cc2c(c(OCc3cncc(C)n3)c1)CNCC2

32
C13H18O
C 0.0022 -0.0735 -1.6110
H -3.7786 -1.7595 -0.6412
H 1.1009 2.0211 1.1520
H 2.7110 -0.1053 -1.5568
C 0.3284 -0.5933 0.7323
H 1.2707 -0.3886 -3.3243
C 0.8506 -0.1747 -0.4942
H 3.6272 1.8937 -0.5363
C -3.2689 -1.1758 0.1244
H -2.8887 -3.0039 1.2016
C 2.3092 0.1889 -0.5867
C -1.7955 -1.3574 2.0613
H -1.2517 -2.0700 2.6801
C 0.5376 0.3315 -2.9583
C -3.0696 -1.9543 1.4371
C -1.0177 -0.9061 0.8514
C -1.8580 -0.8025 -0.2528
H -3.8616 -0.2727 0.2960
H 2.8665 -0.3606 0.1710
O 2.9345 1.4667 1.9530
H 1.0301 1.3033 -2.9282
H -2.0000 -0.3163 -2.3417
H -0.2679 0.3864 -3.6880
C -1.3517 -0.3881 -1.4761
H 2.3710 3.2556 1.0614
H 2.0108 2.2667 -1.1257
C 2.1697 2.1837 0.9877
H -3.9325 -1.9028 2.0982
C 2.5662 1.6874 -0.3849
H -2.0402 -0.4972 2.6914
H 2.7008 1.7903 2.8237
H 0.9953 -0.6728 1.5833
SMILES: Cc1cc2c(cc1CCCO)CCC2

24
C9H10N2O2S
H 1.4738 -1.6400 -4.0622
H 0.1311 -1.6796 2.0405
H 2.4341 -2.4404 1.2860
S 2.8502 -0.7712 -0.3149
H 1.4056 -0.4959 2.2899
H 2.0033 0.8261 -1.8360
C 0.8284 -1.0171 1.5230
H -1.4463 0.2578 2.2900
C 1.0928 -1.0324 -2.3419
C -3.0449 2.1722 1.1498
C 1.7728 -1.8387 0.6653
H 1.2275 -2.5022 -0.0041
C 1.5453 -0.0141 -1.3196
C 0.3767 0.4880 -0.5119
C 0.0330 0.0100 0.7599
O 1.7865 -0.9310 -3.4858
O 0.2428 -1.8640 -2.1503
H -2.8344 2.6856 2.0875
H -3.4364 2.8880 0.4335
N -0.3239 1.4197 -1.1535
H -3.8040 1.4163 1.3487
N -1.4108 1.9524 -0.6063
C -1.8039 1.5407 0.5998
C -1.0993 0.5702 1.3125
SMILES: Cc1cc2c(nn1)[C@H](C(=O)O)SCC2

29
C9H13N5OS
C -0.8842 1.4689 -2.2875
H -1.7244 -2.8933 1.1528
H 2.3780 -0.7567 3.0971
C 2.7723 -0.8801 0.6543
H -2.6936 0.2555 -2.1303
H 3.9599 -0.3449 3.1580
H 2.6924 -0.5231 -0.3689
N 3.0652 0.2354 1.4956
H -1.4678 1.4150 -4.3466
C -1.4243 -0.9451 0.6578
H 3.5554 -1.6351 0.7224
H 0.0580 0.0097 2.0804
H -0.5147 2.8332 -3.8744
H 2.4499 1.0095 1.2872
N 0.7934 1.2981 -0.6578
O -2.3061 0.3026 2.5307
C -1.7420 0.5124 -1.6860
H -1.0787 -2.6800 -0.3267
C -2.5096 -0.4006 1.5763
H -2.2211 2.7035 -3.4145
N 3.0428 -0.0127 2.8919
N -1.7526 -2.3050 0.3286
C -1.2949 2.1478 -3.5590
H -3.5273 -0.7071 1.2797
C 0.0457 -0.4949 1.1161
C 0.0168 0.4088 -0.0926
S 1.2400 -1.8449 1.0500
N 0.3031 1.8375 -1.7984
C -1.2318 -0.0144 -0.5361
SMILES: Cc1cc2c(nn1)[C@H](SCNN)[C@@]2(N)C=O